## Calculated tautomers (isolated molecules, 298.15 K, ±0.6 kcal/mol)

tautomer A: tautomer B; ΔH (A to B) (kcal/mol); ΔG (A to B) (kcal/mol)
CCC(C)OC(O)=CCl: CCC(C)OC(=O)CCl; -22.7; -23.0
COC(O)=CC(=O)OC(C)C: COC(=O)CC(=O)OC(C)C; -8.8; -9.8
COC(=O)C=C(O)OC(C)C: COC(=O)CC(=O)OC(C)C; -8.6; -9.7
COC(O)=CC(C)OC(=O)CC(C)(C)C: COC(=O)CC(C)OC(=O)CC(C)(C)C; -27.1; -27.2
COC(=O)CC(C)OC(O)=CC(C)(C)C: COC(=O)CC(C)OC(=O)CC(C)(C)C; -29.5; -29.4
COC(O)=CC(C)OC(O)=CC(C)(C)C: COC(=O)CC(C)OC(=O)CC(C)(C)C; -54.0; -53.8
COC(=O)CC(C)OC(O)=C=[N+]([O-])O: COC(=O)CC(C)OC(=O)C[N+](=O)[O-]; -58.6; -58.6
COC(O)=CC(C)OC(O)=C[N+](=O)[O-]: COC(=O)CC(C)OC(=O)C[N+](=O)[O-]; -34.1; -35.3
COC(O)=CC(C)OC(=O)C=[N+]([O-])O: COC(=O)CC(C)OC(=O)C[N+](=O)[O-]; -31.8; -32.6
COC(O)=CC(C)OC(=O)C[N+](=O)[O-]: COC(=O)CC(C)OC(=O)C[N+](=O)[O-]; -20.6; -21.8
COC=C(O)OC(C)CC#N: COCC(=O)OC(C)CC#N; -24.8; -24.4
COC=C(O)OC(C)Cc1ccc(OC)cc1: COCC(=O)OC(C)Cc1ccc(OC)cc1; -26.0; -25.4
COCC=C(O)OC(C)C: COCCC(=O)OC(C)C; -24.1; -24.7
COCC=C(O)OC(C)CC(=O)OC: COCCC(=O)OC(C)CC(=O)OC; -23.1; -24.3
COCCC(=O)OC(C)C=C(O)OC: COCCC(=O)OC(C)CC(=O)OC; -20.5; -21.7
COCC=C(O)OC(C)C=C(O)OC: COCCC(=O)OC(C)CC(=O)OC; -46.4; -48.0